## Geometry and vibrations, computed (isolated molecules, Å, at the energy minimum)

### C=C[C@H](CC(C)=O)C[C@H]([SiH3])C=C, C10H18OSi

30
C=C[C@H](CC(C)=O)C[C@H]([SiH3])C=C C10H18OSi
Si 1.738 -1.951 -0.896
H 0.462 -2.610 -1.246
H 2.182 -2.443 0.424
H -2.125 1.209 3.668
C -1.743 -0.108 -2.549
H -0.977 -1.066 -0.246
H -1.793 -1.188 -2.506
H 3.248 0.350 0.540
C -2.512 0.229 3.386
H -2.429 -0.453 4.226
H 0.768 0.062 1.157
H -2.035 0.368 -3.474
C 1.582 -0.070 -0.837
C 0.524 0.428 0.157
H 2.744 -2.312 -1.915
H 4.715 1.469 -1.027
C -1.867 0.476 0.918
C 3.748 1.105 -1.342
H -2.906 0.358 0.593
H 3.469 1.259 -2.377
H 0.571 1.523 0.197
H 1.317 0.260 -1.846
O -1.048 -1.298 2.296
C -1.332 0.604 -1.501
C -0.914 0.021 -0.184
C -1.730 -0.301 2.212
H -1.742 1.542 1.131
C 2.929 0.485 -0.490
H -1.285 1.688 -1.580
H -3.558 0.364 3.112

Frequencies (harmonic, cm-1): 21, 38, 54, 69, 74, 82, 107, 126, 150, 178, 221, 247, 280, 290, 305, 348, 421, 455, 470, 515, 582, 608, 621, 670, 697, 758, 823, 843, 874, 924, 939, 941, 942, 955, 961, 972, 978, 997, 1022, 1024, 1065, 1087, 1114, 1132, 1145, 1181, 1218, 1234, 1253, 1291, 1311, 1324, 1325, 1358, 1379, 1392, 1405, 1454, 1457, 1465, 1474, 1486, 1495, 1680, 1692, 1773, 2243, 2248, 2253, 2998, 3019, 3033, 3044, 3055, 3068, 3077, 3114, 3123, 3128, 3143, 3143, 3164, 3234, 3234
Zero-point energy: 658.5 kJ/mol
Entropy at 298.15 K (vibrations below 60 cm^-1 counted as 60): 531.9 J/(mol K)
Rotational constants (GHz): 1.006, 0.446, 0.398

### CCc1cscc1O, C6H8OS

16
CCc1cscc1O C6H8OS
O 1.354 -1.426 -0.494
H 0.973 -0.346 1.954
H -0.014 1.089 2.237
C 0.684 -0.366 -1.034
C -0.458 0.152 -0.350
H -1.863 1.779 -0.773
H -1.962 -0.029 1.133
H -0.403 -0.427 3.056
C -0.043 0.006 2.124
C 0.975 0.283 -2.198
H 2.073 -1.672 -1.080
C -0.997 1.197 -1.044
S -0.147 1.547 -2.488
H 1.774 0.080 -2.892
H -0.999 -1.477 0.893
C -0.948 -0.389 0.957

Frequencies (harmonic, cm-1): 74, 138, 200, 251, 284, 300, 365, 422, 491, 553, 595, 649, 734, 768, 790, 805, 871, 890, 977, 1078, 1096, 1145, 1164, 1216, 1264, 1315, 1360, 1412, 1478, 1490, 1503, 1513, 1522, 1619, 3042, 3046, 3089, 3118, 3130, 3241, 3244, 3852
Zero-point energy: 335.5 kJ/mol
Entropy at 298.15 K (vibrations below 60 cm^-1 counted as 60): 371.1 J/(mol K)
Rotational constants (GHz): 3.005, 1.356, 1.005